## Geometry, computed (isolated molecules, Å, at the energy minimum)

### CS(=O)(=O)[C@H]1CC[C@@H](Cn2cccn2)NC1, C10H17N3O2S

33
CS(=O)(=O)[C@H]1CC[C@@H](Cn2cccn2)NC1 C10H17N3O2S
C -0.309 -1.388 -1.762
H -1.364 -0.265 1.786
O -0.227 -3.708 -0.618
S 0.655 -2.620 -0.941
C 1.240 -1.976 0.633
C -0.357 2.021 1.259
H 1.098 0.664 -0.604
H 0.347 2.853 1.252
H -0.632 -2.474 1.571
C 0.114 -1.683 1.614
H 2.803 -0.805 1.450
H 0.552 -1.680 2.624
H 1.784 -2.863 0.969
H -1.933 2.489 -3.060
H 0.863 0.736 2.420
O 1.826 -2.864 -1.739
N -1.159 2.086 0.059
H 2.259 1.346 0.527
H 2.912 -0.975 -0.293
C -1.866 2.271 -2.010
H -1.054 -0.990 -1.079
C 2.216 -0.804 0.527
C -0.788 2.487 -1.179
N -2.419 1.615 0.086
H -3.855 1.425 -1.410
H -0.769 -1.920 -2.593
C 1.523 0.550 0.393
H 0.345 -0.605 -2.134
C 0.405 0.707 1.415
H -1.042 2.157 2.094
N -0.506 -0.415 1.274
C -2.851 1.728 -1.167
H 0.188 2.900 -1.364

Rotational constants (GHz): 0.821, 0.348, 0.304

### N[C@H]1[C@@H](/N=N/c2cnnnc2)CNC[C@]1(N)S(=O)(=O)c1ccc[nH]1, C12H17N9O2S

41
N[C@H]1[C@@H](/N=N/c2cnnnc2)CNC[C@]1(N)S(=O)(=O)c1ccc[nH]1 C12H17N9O2S
N 1.422 -2.129 -0.535
O 0.688 2.299 -1.695
C 1.770 -3.440 -0.099
C 0.702 2.663 0.829
H -0.372 -1.219 -3.006
H 3.758 -2.870 0.504
H -3.157 0.741 -1.537
N 2.573 -5.892 0.747
H -0.693 1.083 -3.063
H -1.794 -1.356 1.265
C -0.985 0.128 0.131
H 3.205 2.255 2.911
C 3.031 -3.665 0.413
N 0.149 2.978 2.040
C -2.225 1.272 -1.756
C 2.024 2.317 1.019
N 3.410 -4.874 0.835
H 0.743 -0.018 -1.174
C 0.954 -4.554 -0.194
H 2.712 2.043 0.239
N 0.197 -1.911 -0.465
N -2.124 -0.642 0.630
C -0.162 -0.585 -0.955
H -0.037 -4.502 -0.621
C 2.272 2.432 2.406
H -2.893 2.836 0.240
H 0.863 3.013 4.040
H -2.591 -1.132 -0.122
C -0.986 -0.744 -2.242
H -0.839 3.129 2.159
H -1.837 -1.407 -2.060
H -2.499 2.243 -2.169
C 1.093 2.828 3.006
H -0.340 0.331 0.988
N 1.363 -5.751 0.226
O -0.891 3.964 -0.758
N -2.351 2.074 0.627
N -1.476 0.524 -2.750
C -1.516 1.476 -0.400
H -2.963 1.351 0.989
S -0.201 2.712 -0.644

Rotational constants (GHz): 0.383, 0.134, 0.114